Calculated bond strengths (isolated molecules, 298.15 K, ±2 kJ/mol)

CN1CC(C(N)=O)CC1=O

{"bond": "C-N", "radicals_formed": "[CH3] + NC(=O)C1C[N]C(=O)C1", "bond_dissociation_enthalpy_kj_per_mol": 390.7}
{"bond": "C-C", "radicals_formed": "CN1C[CH]CC1=O + N[C]=O", "bond_dissociation_enthalpy_kj_per_mol": 354.0}
{"bond": "C-N", "radicals_formed": "CN1CC([C]=O)CC1=O + [NH2]", "bond_dissociation_enthalpy_kj_per_mol": 416.6}
{"bond": "C-H", "radicals_formed": "[CH2]N1CC(C(N)=O)CC1=O + [H]", "bond_dissociation_enthalpy_kj_per_mol": 390.1}
{"bond": "C-H", "radicals_formed": "CN1[CH]C(C(N)=O)CC1=O + [H]", "bond_dissociation_enthalpy_kj_per_mol": 386.5}
{"bond": "C-H", "radicals_formed": "CN1C[C](C(N)=O)CC1=O + [H]", "bond_dissociation_enthalpy_kj_per_mol": 379.5}
{"bond": "N-H", "radicals_formed": "CN1CC(C([NH])=O)CC1=O + [H]", "bond_dissociation_enthalpy_kj_per_mol": 469.1}
{"bond": "C-H", "radicals_formed": "CN1CC(C(N)=O)[CH]C1=O + [H]", "bond_dissociation_enthalpy_kj_per_mol": 399.9}

CN1CC(C2CC2)CC1=O

{"bond": "C-N", "radicals_formed": "[CH3] + O=C1CC(C2CC2)C[N]1", "bond_dissociation_enthalpy_kj_per_mol": 392.8}
{"bond": "C-C", "radicals_formed": "CN1C[CH]CC1=O + [CH]1CC1", "bond_dissociation_enthalpy_kj_per_mol": 405.6}
{"bond": "C-H", "radicals_formed": "[CH2]N1CC(C2CC2)CC1=O + [H]", "bond_dissociation_enthalpy_kj_per_mol": 389.2}
{"bond": "C-H", "radicals_formed": "CN1[CH]C(C2CC2)CC1=O + [H]", "bond_dissociation_enthalpy_kj_per_mol": 387.0}
{"bond": "C-H", "radicals_formed": "CN1C[C](C2CC2)CC1=O + [H]", "bond_dissociation_enthalpy_kj_per_mol": 396.2}
{"bond": "C-H", "radicals_formed": "CN1CC([C]2CC2)CC1=O + [H]", "bond_dissociation_enthalpy_kj_per_mol": 446.0}
{"bond": "C-H", "radicals_formed": "CN1CC(C2[CH]C2)CC1=O + [H]", "bond_dissociation_enthalpy_kj_per_mol": 455.9}
{"bond": "C-H", "radicals_formed": "CN1CC(C2CC2)[CH]C1=O + [H]", "bond_dissociation_enthalpy_kj_per_mol": 399.8}

CN1CC(C=O)CC1=O

{"bond": "C-N", "radicals_formed": "[CH3] + O=CC1C[N]C(=O)C1", "bond_dissociation_enthalpy_kj_per_mol": 396.6}
{"bond": "C-C", "radicals_formed": "CN1C[CH]CC1=O + [CH]=O", "bond_dissociation_enthalpy_kj_per_mol": 337.9}
{"bond": "C-H", "radicals_formed": "[CH2]N1CC(C=O)CC1=O + [H]", "bond_dissociation_enthalpy_kj_per_mol": 391.1}
{"bond": "C-H", "radicals_formed": "CN1[CH]C(C=O)CC1=O + [H]", "bond_dissociation_enthalpy_kj_per_mol": 384.3}
{"bond": "C-H", "radicals_formed": "CN1C[C](C=O)CC1=O + [H]", "bond_dissociation_enthalpy_kj_per_mol": 366.0}
{"bond": "C-H", "radicals_formed": "CN1CC([C]=O)CC1=O + [H]", "bond_dissociation_enthalpy_kj_per_mol": 377.3}
{"bond": "C-H", "radicals_formed": "CN1CC(C=O)[CH]C1=O + [H]", "bond_dissociation_enthalpy_kj_per_mol": 400.3}

CN1CC(CN)CC1=O

{"bond": "C-N", "radicals_formed": "[CH3] + NCC1C[N]C(=O)C1", "bond_dissociation_enthalpy_kj_per_mol": 393.7}
{"bond": "C-C", "radicals_formed": "CN1C[CH]CC1=O + [CH2]N", "bond_dissociation_enthalpy_kj_per_mol": 339.5}
{"bond": "C-N", "radicals_formed": "[CH2]C1CC(=O)N(C)C1 + [NH2]", "bond_dissociation_enthalpy_kj_per_mol": 361.7}
{"bond": "C-H", "radicals_formed": "[CH2]N1CC(CN)CC1=O + [H]", "bond_dissociation_enthalpy_kj_per_mol": 388.7}
{"bond": "C-H", "radicals_formed": "CN1[CH]C(CN)CC1=O + [H]", "bond_dissociation_enthalpy_kj_per_mol": 388.9}
{"bond": "C-H", "radicals_formed": "CN1C[C](CN)CC1=O + [H]", "bond_dissociation_enthalpy_kj_per_mol": 405.8}
{"bond": "C-H", "radicals_formed": "CN1CC([CH]N)CC1=O + [H]", "bond_dissociation_enthalpy_kj_per_mol": 387.7}
{"bond": "N-H", "radicals_formed": "CN1CC(C[NH])CC1=O + [H]", "bond_dissociation_enthalpy_kj_per_mol": 418.9}
{"bond": "C-H", "radicals_formed": "CN1CC(CN)[CH]C1=O + [H]", "bond_dissociation_enthalpy_kj_per_mol": 399.3}

CN1CC(Cl)CC1=O

{"bond": "C-N", "radicals_formed": "[CH3] + O=C1CC(Cl)C[N]1", "bond_dissociation_enthalpy_kj_per_mol": 394.7}
{"bond": "C-Cl", "radicals_formed": "CN1C[CH]CC1=O + [Cl]", "bond_dissociation_enthalpy_kj_per_mol": 343.4}
{"bond": "C-H", "radicals_formed": "[CH2]N1CC(Cl)CC1=O + [H]", "bond_dissociation_enthalpy_kj_per_mol": 390.9}
{"bond": "C-H", "radicals_formed": "CN1[CH]C(Cl)CC1=O + [H]", "bond_dissociation_enthalpy_kj_per_mol": 375.9}
{"bond": "C-H", "radicals_formed": "CN1C[C](Cl)CC1=O + [H]", "bond_dissociation_enthalpy_kj_per_mol": 401.8}
{"bond": "C-H", "radicals_formed": "CN1CC(Cl)[CH]C1=O + [H]", "bond_dissociation_enthalpy_kj_per_mol": 400.6}

CN1CC(N)CC1=O

{"bond": "C-N", "radicals_formed": "[CH3] + NC1C[N]C(=O)C1", "bond_dissociation_enthalpy_kj_per_mol": 392.2}
{"bond": "C-N", "radicals_formed": "CN1C[CH]CC1=O + [NH2]", "bond_dissociation_enthalpy_kj_per_mol": 354.3}
{"bond": "C-H", "radicals_formed": "[CH2]N1CC(N)CC1=O + [H]", "bond_dissociation_enthalpy_kj_per_mol": 389.3}
{"bond": "C-H", "radicals_formed": "CN1[CH]C(N)CC1=O + [H]", "bond_dissociation_enthalpy_kj_per_mol": 387.0}
{"bond": "C-H", "radicals_formed": "CN1C[C](N)CC1=O + [H]", "bond_dissociation_enthalpy_kj_per_mol": 382.0}
{"bond": "N-H", "radicals_formed": "CN1CC([NH])CC1=O + [H]", "bond_dissociation_enthalpy_kj_per_mol": 420.3}
{"bond": "C-H", "radicals_formed": "CN1CC(N)[CH]C1=O + [H]", "bond_dissociation_enthalpy_kj_per_mol": 401.3}

CN1CC(O)CC1=O

{"bond": "C-N", "radicals_formed": "[CH3] + O=C1CC(O)C[N]1", "bond_dissociation_enthalpy_kj_per_mol": 394.5}
{"bond": "C-O", "radicals_formed": "CN1C[CH]CC1=O + [OH]", "bond_dissociation_enthalpy_kj_per_mol": 391.7}
{"bond": "C-H", "radicals_formed": "[CH2]N1CC(O)CC1=O + [H]", "bond_dissociation_enthalpy_kj_per_mol": 390.2}
{"bond": "C-H", "radicals_formed": "CN1[CH]C(O)CC1=O + [H]", "bond_dissociation_enthalpy_kj_per_mol": 386.1}
{"bond": "C-H", "radicals_formed": "CN1C[C](O)CC1=O + [H]", "bond_dissociation_enthalpy_kj_per_mol": 397.7}
{"bond": "O-H", "radicals_formed": "CN1CC([O])CC1=O + [H]", "bond_dissociation_enthalpy_kj_per_mol": 444.0}
{"bond": "C-H", "radicals_formed": "CN1CC(O)[CH]C1=O + [H]", "bond_dissociation_enthalpy_kj_per_mol": 405.8}

CN1CC(S(C)(=O)=O)CC1=O

{"bond": "C-N", "radicals_formed": "[CH3] + CS(=O)(=O)C1C[N]C(=O)C1", "bond_dissociation_enthalpy_kj_per_mol": 396.4}
{"bond": "C-S", "radicals_formed": "CN1C[CH]CC1=O + C[S](=O)=O", "bond_dissociation_enthalpy_kj_per_mol": 291.3}
{"bond": "C-S", "radicals_formed": "CN1CC([S](=O)=O)CC1=O + [CH3]", "bond_dissociation_enthalpy_kj_per_mol": 302.9}
{"bond": "C-H", "radicals_formed": "[CH2]N1CC(S(C)(=O)=O)CC1=O + [H]", "bond_dissociation_enthalpy_kj_per_mol": 390.6}
{"bond": "C-H", "radicals_formed": "CN1[CH]C(S(C)(=O)=O)CC1=O + [H]", "bond_dissociation_enthalpy_kj_per_mol": 380.4}
{"bond": "C-H", "radicals_formed": "CN1C[C](S(C)(=O)=O)CC1=O + [H]", "bond_dissociation_enthalpy_kj_per_mol": 410.7}
{"bond": "C-H", "radicals_formed": "[CH2]S(=O)(=O)C1CC(=O)N(C)C1 + [H]", "bond_dissociation_enthalpy_kj_per_mol": 437.6}
{"bond": "C-H", "radicals_formed": "CN1CC(S(C)(=O)=O)[CH]C1=O + [H]", "bond_dissociation_enthalpy_kj_per_mol": 397.1}